# Calculated proton affinities (isolated molecules, 298.15 K, machine-learned potential, ±2 kJ/mol)

## O=[N+]([O-])C1CCC2CCNCC21OCCl

| ion formed | atom | proton affinity (kJ/mol) |
| --- | --- | --- |
| O=[N+]([O-])C1CCC2CC[NH2+]CC21OCCl | N | 950 |

## O=[N+]([O-])C1CCCCCO1

| ion formed | atom | proton affinity (kJ/mol) |
| --- | --- | --- |
| O=[N+]([O-])C1CCCCC[OH+]1 | O | 790 |

## O=[N+]([O-])C1CCCOC1

| ion formed | atom | proton affinity (kJ/mol) |
| --- | --- | --- |
| O=[N+]([O-])C1CCC[OH+]C1 | O | 822 |

## O=[N+]([O-])C1CCCSC1

| ion formed | atom | proton affinity (kJ/mol) |
| --- | --- | --- |
| O=[N+]([O-])C1CCC[SH+]C1 | S | 829 |

## O=[N+]([O-])C1CCCSCC1C#Cc1cn[nH]c1

| ion formed | atom | proton affinity (kJ/mol) |
| --- | --- | --- |
| O=[N+]([O-])C1CCCSCC1C#Cc1c[nH][nH+]c1 | N | 899 |
| O=[N+]([O-])C1CCC[SH+]CC1C#Cc1cn[nH]c1 | S | 831 |

## O=[N+]([O-])C1CCNCS1

| ion formed | atom | proton affinity (kJ/mol) |
| --- | --- | --- |
| O=[N+]([O-])C1CC[NH2+]CS1 | N | 900 |

## O=[N+]([O-])C1CCOCN1

| ion formed | atom | proton affinity (kJ/mol) |
| --- | --- | --- |
| O=[N+]([O-])C1CCOC[NH2+]1 | N | 861 |
| O=[N+]([O-])C1CC[OH+]CN1 | O | 786 |

## O=[N+]([O-])C1CCSC1

| ion formed | atom | proton affinity (kJ/mol) |
| --- | --- | --- |
| O=[N+]([O-])C1CC[SH+]C1 | S | 818 |

## O=[N+]([O-])C1CCSN1

| ion formed | atom | proton affinity (kJ/mol) |
| --- | --- | --- |
| O=[N+]([O-])C1CCS[NH2+]1 | N | 855 |
| O=[N+]([O-])C1CC[SH+]N1 | S | 818 |